A relaxed molecule: calculated positions (Å); atoms in the order of the SMILES, hydrogens last

C1: at (-3.161, 0.882, -0.007)
C2: at (-2.406, 0.410, -0.998)
C3: at (-1.487, 1.255, -1.827)
C4: at (-0.013, 0.957, -1.564)
C5: at (0.411, -0.428, -1.996)
O6: at (-0.275, -1.120, -2.720)
C7: at (1.780, -0.892, -1.610)
C8: at (2.280, -1.004, -0.372)
C9: at (1.570, -0.761, 0.890)
C10: at (2.254, -0.243, 1.991)
C11: at (1.563, -0.010, 3.171)
N12: at (0.261, -0.267, 3.334)
C13: at (-0.384, -0.781, 2.285)
C14: at (0.217, -1.050, 1.061)
H15: at (-3.808, 0.234, 0.567)
H16: at (-3.154, 1.933, 0.252)
H17: at (-2.437, -0.646, -1.239)
H18: at (-1.675, 2.308, -1.615)
H19: at (-1.692, 1.084, -2.884)
H20: at (0.621, 1.647, -2.129)
H21: at (0.242, 1.104, -0.514)
H22: at (2.396, -1.187, -2.451)
H23: at (3.309, -1.329, -0.273)
H24: at (3.309, -0.012, 1.926)
H25: at (2.076, 0.400, 4.032)
H26: at (-1.436, -0.991, 2.426)
H27: at (-0.364, -1.492, 0.263)

Bonds of each atom but hydrogen, with their lengths:
C1: C2 1.332, H15 1.081, H16 1.082
C2: C1 1.332, C3 1.499, H17 1.084
C3: C2 1.499, C4 1.527, H18 1.090, H19 1.090
C4: C3 1.527, C5 1.511, H20 1.094, H21 1.090
C5: C4 1.511, O6 1.214, C7 1.496
O6: C5 1.214
C7: C5 1.496, C8 1.340, H22 1.083
C8: C7 1.340, C9 1.468, H23 1.084
C9: C8 1.468, C10 1.396, C14 1.394
C10: C9 1.396, C11 1.387, H24 1.082
C11: C10 1.387, N12 1.337, H25 1.083
N12: C11 1.337, C13 1.334
C13: N12 1.334, C14 1.390, H26 1.082
C14: C9 1.394, C13 1.390, H27 1.082

Double bonds: C1=C2, C5=O6, C7=C8
Aromatic bonds: C9:C10, C9:C14, C10:C11, C11:N12, N12:C13, C13:C14

SMILES: C=CCCC(=O)/C=C\c1ccncc1